**Conformers of CN(/C=C/N)CC1CC1 (computed, gas phase, atoms numbered as in the SMILES, hydrogens last, machine-learned potential, ±0.1 kcal/mol)**

conformer: shape | energy above the lowest (kcal/mol)
1: C1-N2-C3-C4 -6°; C3-C4-N5-H15 -135°; C1-N2-C6-C7 -66°; N2-C6-C7-C8 89° | 0.00
2: C1-N2-C3-C4 -3°; C3-C4-N5-H15 132°; C1-N2-C6-C7 -65°; N2-C6-C7-C8 160° | 0.10
3: C1-N2-C3-C4 -4°; C3-C4-N5-H15 132°; C1-N2-C6-C7 -65°; N2-C6-C7-C8 -85° | 0.51
4: C1-N2-C3-C4 -146°; C3-C4-N5-H15 -9°; C1-N2-C6-C7 65°; N2-C6-C7-C8 -91° | 1.09